# Effects of one substituent (computed, isolated molecules, 298.15 K, machine-learned potential, ±2 kJ/mol)

## Bond dissociation enthalpy

substituent,molecule,product,bond dissociation enthalpy (kJ/mol)
methylthio,CSC(C)CN(C)C,CSC(C)[CH]N(C)C + [H],376.4
nitrooxy,CC(CN(C)C)O[N+](=O)[O-],CC([CH]N(C)C)O[N+](=O)[O-] + [H],377.6
dimethoxyphosphoryloxy,COP(=O)(OC)OC(C)CN(C)C,COP(=O)(OC)OC(C)[CH]N(C)C + [H],379.8
acetoxy,CC(=O)OC(C)CN(C)C,CC(=O)OC(C)[CH]N(C)C + [H],381.6
phenyl,CC(CN(C)C)c1ccccc1,CC([CH]N(C)C)c1ccccc1 + [H],382.5
tert-butyl,CC(CN(C)C)C(C)(C)C,CC([CH]N(C)C)C(C)(C)C + [H],383.8
isopropyl,CC(C)C(C)CN(C)C,CC(C)C(C)[CH]N(C)C + [H],385.0
cyano,CC(C#N)CN(C)C,CC(C#N)[CH]N(C)C + [H],385.1
trifluoromethyl,CC(CN(C)C)C(F)(F)F,CC([CH]N(C)C)C(F)(F)F + [H],385.1
methyl,CC(C)CN(C)C,CC(C)[CH]N(C)C + [H],387.0
acetamido,CC(=O)NC(C)CN(C)C,CC(=O)NC(C)[CH]N(C)C + [H],388.5
amino,CC(N)CN(C)C,CC(N)[CH]N(C)C + [H],393.2

## Proton affinity

substituent,molecule,product,proton affinity (kJ/mol)
nitro,O=C(O)c1nc([N+](=O)[O-])cs1,O=C(O)c1[nH+]c([N+](=O)[O-])cs1,832.3
trifluoromethyl,O=C(O)c1nc(C(F)(F)F)cs1,O=C(O)c1[nH+]c(C(F)(F)F)cs1,845.5
chloro,O=C(O)c1nc(Cl)cs1,O=C(O)c1[nH+]c(Cl)cs1,865.4
formyl,O=Cc1csc(C(=O)O)n1,O=Cc1csc(C(=O)O)[nH+]1,869.0
bromo,O=C(O)c1nc(Br)cs1,O=C(O)c1[nH+]c(Br)cs1,870.1
hydroxy,O=C(O)c1nc(O)cs1,O=C(O)c1[nH+]c(O)cs1,878.0
ethynyl,C#Cc1csc(C(=O)O)n1,C#Cc1csc(C(=O)O)[nH+]1,886.0
methoxy,COc1csc(C(=O)O)n1,COc1csc(C(=O)O)[nH+]1,898.9
methylthio,CSc1csc(C(=O)O)n1,CSc1csc(C(=O)O)[nH+]1,900.4
acetamido,CC(=O)Nc1csc(C(=O)O)n1,CC(=O)Nc1csc(C(=O)O)[nH+]1,908.7
isopropyl,CC(C)c1csc(C(=O)O)n1,CC(C)c1csc(C(=O)O)[nH+]1,910.0
cyclopropyl,O=C(O)c1nc(C2CC2)cs1,O=C(O)c1[nH+]c(C2CC2)cs1,912.2

substituent,molecule,product,proton affinity (kJ/mol)
fluoro,CCC(N)C(=O)NCF,CCC(N)C(=[OH+])NCF,899.6
chloro,CCC(N)C(=O)NCCl,CCC(N)C(=[OH+])NCCl,902.4
acetoxy,CCC(N)C(=O)NCOC(C)=O,CCC(N)C(=[OH+])NCOC(C)=O,924.5
methylthio,CCC(N)C(=O)NCSC,CCC(N)C(=[OH+])NCSC,926.1
formyl,CCC(N)C(=O)NCC=O,CCC(N)C(=[OH+])NCC=O,926.7
tert-butyl,CCC(N)C(=O)NCC(C)(C)C,CCC(N)C(=[OH+])NCC(C)(C)C,930.1
acetyl,CCC(N)C(=O)NCC(C)=O,CCC(N)C(=[OH+])NCC(C)=O,931.9
H,CCC(N)C(=O)NC,CCC(N)C(=[OH+])NC,933.5
ethyl,CCCNC(=O)C(N)CC,CCCNC(=[OH+])C(N)CC,937.5
cyclopropyl,CCC(N)C(=O)NCC1CC1,CCC(N)C(=[OH+])NCC1CC1,945.7
amino,CCC(N)C(=O)NCN,CCC(N)C(=[OH+])NCN,948.5
hydroxymethyl,CCC(N)C(=O)NCCO,CCC(N)C(=[OH+])NCCO,956.5